**Calculated geometry and vibrations (gas phase, Å, at the energy minimum)**

C=C[C@H](N/C=C\CC)B(O)O, C7H14BNO2:

25
C7H14BNO2
H 0.486 3.037 -0.686
H -1.387 -0.531 3.572
H 0.361 -3.823 -0.517
O -1.001 -3.475 1.444
H -0.796 1.624 0.722
H 0.105 -0.724 1.708
C -2.212 -0.547 2.871
C -0.253 1.191 -0.109
H -1.559 -3.098 2.130
H 0.140 -0.624 -0.930
C -0.658 -0.963 0.947
C 2.615 2.275 -2.187
H 2.437 3.347 -2.275
C 0.486 1.976 -0.904
C 1.295 1.520 -2.080
C -2.001 -0.703 1.563
H -3.207 -0.413 3.270
H 3.224 2.112 -1.299
N -0.467 -0.176 -0.262
H 3.188 1.957 -3.057
B -0.470 -2.512 0.646
H 1.499 0.449 -2.010
O 0.288 -2.871 -0.425
H 0.726 1.658 -3.004
H -2.837 -0.687 0.870

Harmonic vibrations (cm^-1): 24, 45, 54, 62, 85, 126, 182, 222, 243, 286, 300, 309, 398, 450, 484, 496, 558, 612, 630, 640, 668, 715, 749, 795, 858, 894, 937, 945, 965, 1024, 1032, 1048, 1052, 1069, 1100, 1128, 1183, 1193, 1229, 1295, 1303, 1304, 1318, 1344, 1388, 1414, 1430, 1445, 1458, 1487, 1497, 1507, 1513, 1679, 1717, 2915, 3014, 3036, 3047, 3111, 3117, 3139, 3154, 3161, 3181, 3236, 3590, 3823, 3854
Zero-point energy: 133.3 kcal/mol
Entropy at 298.15 K (vibrations below 60 cm^-1 counted as 60): 479.4 J/(mol K)
Rotational constants (GHz): 1.717, 0.517, 0.413

C=C[C@H](N/C=C/CC)C(F)(F)F, C8H12F3N:

24
C8H12F3N
F -2.277 0.944 -2.013
F -1.090 2.338 -0.880
C 0.288 0.188 0.525
F -0.972 2.332 -3.029
C -1.083 1.543 -1.951
H -0.010 0.321 -4.079
C 0.215 0.317 3.015
N -0.045 -0.329 -0.732
H 1.634 -1.270 3.413
H -1.086 -0.884 1.681
C 0.305 -1.571 -3.236
C 0.109 -0.257 -3.172
H 1.081 -0.427 4.864
C 0.054 0.524 -1.885
C 0.773 -0.803 3.890
H 0.980 1.081 2.861
H 0.346 -2.070 -4.192
H -0.608 0.804 3.543
H 0.964 1.123 -1.790
H 0.441 -2.164 -2.344
C -0.264 -0.174 1.685
H 1.105 0.901 0.505
H 0.022 -1.577 4.051
H -0.883 -0.891 -0.731

Harmonic vibrations (cm^-1): 36, 51, 58, 94, 100, 110, 197, 217, 231, 252, 278, 345, 372, 402, 455, 495, 528, 570, 599, 614, 684, 734, 786, 821, 874, 918, 960, 963, 997, 1023, 1040, 1052, 1096, 1144, 1162, 1202, 1214, 1232, 1276, 1299, 1308, 1329, 1332, 1349, 1360, 1392, 1412, 1448, 1489, 1505, 1507, 1516, 1696, 1735, 3026, 3035, 3048, 3068, 3111, 3117, 3131, 3160, 3163, 3188, 3255, 3567
Zero-point energy: 121.1 kcal/mol
Entropy at 298.15 K (vibrations below 60 cm^-1 counted as 60): 481.0 J/(mol K)
Rotational constants (GHz): 1.470, 0.463, 0.385

C=C[C@H](N/C=C/CC)[S@](C)=O, C8H15NOS:

26
C8H15NOS
C 0.143 -1.246 2.346
H -4.085 2.259 -1.420
S 2.994 -0.904 0.144
H 0.187 -0.224 2.700
C 0.554 -1.573 1.121
C -3.109 1.958 -1.041
H 2.830 -0.216 2.422
C -2.803 0.503 -1.388
H -2.802 0.375 -2.472
N 0.777 -0.819 -1.202
H -3.109 2.105 0.040
H 3.091 1.167 1.299
C 3.369 0.145 1.549
H 0.489 -2.593 0.764
H 4.441 0.075 1.716
C -1.487 0.052 -0.834
O 3.500 -0.201 -1.064
H -2.355 2.620 -1.466
C -0.475 -0.351 -1.612
H -0.597 -0.367 -2.689
H 1.523 -0.540 -1.831
H -1.378 0.059 0.244
H 1.006 0.435 0.494
H -3.605 -0.130 -1.000
H -0.265 -1.988 3.017
C 1.165 -0.602 0.165

Harmonic vibrations (cm^-1): 41, 54, 77, 94, 112, 131, 190, 217, 221, 229, 265, 292, 333, 339, 353, 413, 446, 503, 603, 625, 700, 726, 783, 821, 842, 912, 932, 947, 950, 968, 971, 1024, 1028, 1083, 1094, 1099, 1152, 1168, 1214, 1245, 1287, 1306, 1320, 1328, 1333, 1353, 1385, 1411, 1455, 1461, 1473, 1491, 1504, 1512, 1528, 1685, 1722, 2966, 3023, 3034, 3048, 3066, 3109, 3117, 3142, 3157, 3162, 3165, 3172, 3174, 3240, 3495
Zero-point energy: 138.4 kcal/mol
Entropy at 298.15 K (vibrations below 60 cm^-1 counted as 60): 485.4 J/(mol K)
Rotational constants (GHz): 1.566, 0.466, 0.413

C=C[C@H](N/C=C\CC)[S@](C)=O, C8H15NOS:

26
C8H15NOS
H 2.112 1.411 -0.712
S 0.396 1.344 -2.301
H -1.999 -1.688 3.041
C 2.257 -1.745 -0.760
H -0.156 -0.947 -2.736
H -1.441 -0.241 3.886
H 2.567 -0.470 -2.407
H -1.423 2.244 2.151
H -1.914 -0.482 0.870
O 1.291 1.386 -3.486
C -1.403 -0.781 2.941
C 1.406 0.600 -0.910
H 0.064 -0.484 0.202
H -1.337 0.219 -3.398
C -1.915 0.099 1.799
C 0.022 1.424 0.915
H -2.958 0.361 1.982
H 2.797 -2.573 -1.194
H -1.360 -0.147 -1.660
H -0.365 -1.068 2.770
H 0.577 2.350 0.844
H 1.852 -1.878 0.234
N 0.628 0.350 0.260
C 2.135 -0.595 -1.422
C -0.724 -0.040 -2.537
C -1.108 1.352 1.628

Harmonic vibrations (cm^-1): 34, 40, 41, 76, 108, 127, 191, 196, 219, 239, 269, 292, 305, 336, 383, 446, 523, 531, 598, 624, 680, 688, 735, 776, 807, 883, 935, 948, 949, 954, 994, 1031, 1041, 1048, 1091, 1101, 1103, 1184, 1208, 1245, 1279, 1298, 1317, 1322, 1329, 1349, 1410, 1425, 1454, 1458, 1468, 1492, 1502, 1510, 1518, 1686, 1712, 3004, 3036, 3042, 3043, 3075, 3113, 3118, 3147, 3152, 3157, 3178, 3180, 3200, 3245, 3577
Zero-point energy: 138.3 kcal/mol
Entropy at 298.15 K (vibrations below 60 cm^-1 counted as 60): 488.6 J/(mol K)
Rotational constants (GHz): 1.445, 0.550, 0.473

C=C[C@H](N/C=C\CC)[S@@](C)=O, C8H15NOS:

26
C8H15NOS
C -0.119 -2.358 1.934
C 0.729 3.329 1.107
H -1.445 -1.123 -1.269
H -0.682 0.447 0.537
N -0.044 -0.024 -0.098
H -0.529 -2.600 2.911
C 0.467 0.811 -1.100
C 0.359 -2.243 -1.063
C 0.409 2.148 -1.091
C -0.635 -1.263 -0.541
H 1.569 3.902 0.717
S -1.539 -1.949 0.914
H 0.981 0.288 -1.896
H -0.841 -3.046 -2.598
C -0.244 2.965 -0.016
H -0.649 3.878 -0.454
H -1.097 2.428 0.406
H 0.537 -1.493 1.996
O -2.170 -0.763 1.554
H 0.923 2.670 -1.887
H 0.837 -3.795 -2.405
H 1.130 2.428 1.571
H 1.315 -2.263 -0.554
H 0.239 3.923 1.877
H 0.394 -3.224 1.521
C 0.105 -3.073 -2.075

Harmonic vibrations (cm^-1): 26, 36, 57, 69, 90, 127, 202, 206, 227, 249, 279, 294, 309, 348, 381, 463, 509, 538, 592, 658, 691, 741, 792, 801, 858, 881, 917, 953, 954, 961, 962, 1026, 1038, 1072, 1092, 1095, 1133, 1190, 1198, 1249, 1285, 1306, 1308, 1326, 1335, 1347, 1408, 1420, 1459, 1462, 1469, 1490, 1504, 1509, 1521, 1684, 1711, 2981, 3030, 3036, 3050, 3074, 3115, 3116, 3148, 3158, 3164, 3169, 3171, 3190, 3244, 3482
Zero-point energy: 138.6 kcal/mol
Entropy at 298.15 K (vibrations below 60 cm^-1 counted as 60): 488.5 J/(mol K)
Rotational constants (GHz): 1.289, 0.571, 0.450